Calculated positions (Å), relaxed molecules. Atoms in no particular order

C1: at (0.338, -1.993, -2.334)
C2: at (-1.218, -1.157, 1.074)
C3: at (0.551, 0.187, 2.789)
H4: at (-0.343, -1.737, 0.778)
H5: at (1.303, -0.496, 2.390)
H6: at (-0.701, 2.289, -1.302)
C7: at (0.197, 0.670, -2.401)
H8: at (-0.321, 0.981, -3.309)
C9: at (0.287, -0.789, -2.377)
C10: at (0.243, 1.019, 0.105)
H11: at (-1.526, 0.755, -1.098)
P12: at (-0.768, 0.557, 1.573)
C13: at (-0.541, 1.216, -1.177)
H14: at (-1.921, -1.136, 0.245)
H15: at (-1.708, -1.640, 1.918)
H16: at (1.919, 1.127, 0.998)
H17: at (1.200, 1.093, -2.425)
H18: at (1.031, 1.108, 3.118)
H19: at (0.395, -3.052, -2.310)
H20: at (0.089, -0.272, 3.662)
N21: at (1.494, 1.268, 0.084)

Bonds of each atom but hydrogen, with their lengths:
C1: C9 1.206, H19 1.061
C2: H4 1.091, P12 1.841, H14 1.087, H15 1.089
C3: H5 1.091, P12 1.832, H18 1.089, H20 1.089
C7: H8 1.091, C9 1.462, C13 1.530, H17 1.089
C9: C1 1.206, C7 1.462
C10: P12 1.841, C13 1.516, N21 1.276
P12: C2 1.841, C3 1.832, C10 1.841
C13: H6 1.092, C7 1.530, C10 1.516, H11 1.090
N21: C10 1.276, H16 1.018

Double bond: C10=N21
Triple bond: C1#C9

SMILES: C#CCCC(=N)P(C)C

Atoms in the order of the SMILES: C1, C9, C7, C13, C10, N21, P12, C3, C2

---

C1: at (-0.435, 0.703, 0.361)
C2: at (0.362, 3.065, -0.404)
C3: at (1.595, 3.182, 0.480)
H4: at (-1.622, -2.541, -1.818)
H5: at (-0.551, -1.481, 2.206)
C6: at (-0.561, -0.495, -0.316)
H7: at (-1.347, -3.717, 2.898)
H8: at (2.872, 2.014, -0.779)
H9: at (3.128, 3.747, -0.882)
N10: at (0.196, 1.040, -1.788)
N11: at (-0.179, -0.236, -1.591)
H12: at (3.708, 2.868, 0.553)
H13: at (0.551, 3.511, -1.379)
C14: at (0.028, 1.621, -0.602)
O15: at (1.497, 3.438, 1.658)
H16: at (-0.456, 3.586, 0.088)
N17: at (-1.863, -4.342, 1.009)
C18: at (-0.947, -2.167, 1.472)
C19: at (2.919, 2.929, -0.189)
C20: at (-1.008, -1.811, 0.125)
H21: at (-0.666, 0.898, 1.393)
H22: at (-0.093, -0.889, -2.349)
C23: at (-1.917, -3.995, -0.278)
C24: at (-1.514, -2.758, -0.765)
C25: at (-1.385, -3.426, 1.857)
H26: at (-2.311, -4.742, -0.956)

Bonds of each atom but hydrogen, with their lengths:
C1: C6 1.382, C14 1.409, H21 1.075
C2: C3 1.522, H13 1.089, C14 1.495, H16 1.087
C3: C2 1.522, O15 1.209, C19 1.505
C6: C1 1.382, N11 1.356, C20 1.458
N10: N11 1.344, C14 1.331
N11: C6 1.356, N10 1.344, H22 1.004
C14: C1 1.409, C2 1.495, N10 1.331
O15: C3 1.209
N17: C23 1.334, C25 1.337
C18: H5 1.080, C20 1.395, C25 1.387
C19: C3 1.505, H8 1.090, H9 1.092, H12 1.085
C20: C6 1.458, C18 1.395, C24 1.395
C23: N17 1.334, C24 1.389, H26 1.083
C24: H4 1.081, C20 1.395, C23 1.389
C25: H7 1.082, N17 1.337, C18 1.387

Double bond: C3=O15
Aromatic bonds: C1:C6, C1:C14, C6:N11, N10:N11, N10:C14, N17:C23, N17:C25, C18:C20, C18:C25, C20:C24, C23:C24

SMILES: CC(=O)Cc1cc(-c2ccncc2)[nH]n1

Atoms in the order of the SMILES: C19, C3, O15, C2, C14, C1, C6, C20, C18, C25, N17, C23, C24, N11, N10